Calculated geometry (isolated molecules, Å, at the energy minimum)

**O=C(Nc1ccncc1)N[C@H]1CN[C@H]2CCC[C@@H]2C1, C14H20N4O**

Rotational constants (GHz): 0.859, 0.156, 0.151

39
O=C(Nc1ccncc1)N[C@H]1CN[C@H]2CCC[C@@H]2C1
H 2.230 0.306 -3.039
H -0.418 -2.603 0.870
H -0.847 -0.407 -1.000
N -4.532 3.557 2.894
C -1.510 -0.214 0.947
C -3.860 2.549 3.455
O -1.403 -0.594 2.098
H 1.997 -2.260 0.912
N -2.243 0.901 0.568
C -3.082 1.623 2.772
H -4.969 4.470 1.103
H 3.360 -0.966 -3.499
H 1.428 0.290 -0.658
H 4.034 1.246 -1.866
C 0.203 -2.674 -1.188
H 1.202 -0.824 1.556
C -2.986 1.746 1.386
C 2.123 -1.385 -1.740
H -3.945 2.468 4.532
C 2.040 -0.594 -0.443
H 3.575 0.715 0.408
H 4.950 -0.243 -1.881
H 0.843 -3.548 -1.006
C 3.483 -0.140 -0.258
H 4.071 -0.954 0.171
H -0.763 -3.023 -1.550
C -4.427 3.656 1.566
H -2.319 1.081 -0.418
C 1.367 -1.405 0.648
N -0.937 -0.864 -0.106
N 0.787 -1.762 -2.176
C 2.908 -0.455 -2.650
C -3.682 2.794 0.779
H 0.820 -2.214 -3.081
H 2.734 -2.283 -1.538
H -2.570 0.834 3.293
C 0.019 -1.933 0.131
H -3.643 2.938 -0.293
C 3.961 0.173 -1.701

**O=C(Nc1ccncc1)N[C@H]1CN[C@@H]2CCC[C@H]2C1, C14H20N4O**

Rotational constants (GHz): 1.657, 0.121, 0.116

39
O=C(Nc1ccncc1)N[C@H]1CN[C@@H]2CCC[C@H]2C1
H 1.457 -0.949 -4.147
H 2.935 3.047 -3.608
C 0.356 -1.145 0.972
H 0.740 1.503 -0.133
C -1.020 -1.182 2.913
C 2.674 -0.086 -5.698
H -2.494 -2.641 3.397
H -2.731 -0.769 1.754
H -1.312 -2.433 4.688
H 1.155 -0.603 1.507
C -0.544 -0.105 0.300
H 0.816 -1.761 0.201
H -2.008 1.191 3.965
N 1.500 1.200 -2.435
C 2.097 1.056 -3.686
H -0.558 1.356 1.883
H -3.804 -1.112 4.616
H -3.614 0.879 3.324
C -2.771 -0.781 4.520
C -1.282 0.741 1.333
H -1.974 1.419 0.830
O 0.323 -0.764 -2.259
H 2.621 -0.967 -6.324
H -1.264 -0.636 -0.322
H 4.023 2.852 -5.807
C -1.991 -0.180 2.306
H -0.248 -0.602 3.454
N -0.431 -1.989 1.864
C -1.887 -1.907 3.928
C 3.449 2.021 -5.416
C 0.661 0.305 -1.792
C 2.837 2.133 -4.180
C 2.017 -0.091 -4.473
H 1.604 2.108 -2.016
N 0.221 0.765 -0.577
H 0.151 -2.721 2.250
H -2.435 -0.501 5.517
C -2.652 0.418 3.542
N 3.383 0.933 -6.189

**O=C(Nc1ccncc1)Nc1cccc(/C=N\O)c1, C13H12N4O2**

Rotational constants (GHz): 0.604, 0.242, 0.183

31
O=C(Nc1ccncc1)Nc1cccc(/C=N\O)c1
C -1.089 -1.359 3.679
C 0.495 -0.491 2.084
H 2.141 0.697 2.518
H -0.069 0.469 -0.085
H 0.546 -1.496 0.191
N 1.534 0.403 1.771
H -2.070 -4.102 0.876
H -2.369 -2.933 2.975
C 0.650 1.695 -1.545
H 2.174 3.741 -3.739
C 1.429 3.074 -3.326
N -1.622 -3.181 -0.802
O -1.023 -2.033 -1.338
C -1.565 -2.253 2.728
N 0.701 1.082 -0.294
O 2.631 1.967 0.570
N 0.378 2.820 -4.109
H -1.241 0.755 -1.995
C -0.078 -0.464 3.356
H 2.495 2.806 -1.474
C 0.053 -1.421 1.146
H -1.168 -2.155 -2.280
H 0.267 0.259 4.083
H -1.399 1.791 -4.232
C -0.544 1.997 -3.601
C 1.686 1.209 0.653
C 1.623 2.553 -2.052
H -1.521 -1.343 4.668
C -0.459 1.416 -2.348
C -1.571 -3.226 0.477
C -1.012 -2.274 1.445

**O=C(Nc1ccncc1)c1cccc2c1CCC2, C15H14N2O**

Rotational constants (GHz): 1.145, 0.200, 0.177

32
O=C(Nc1ccncc1)c1cccc2c1CCC2
C -1.810 0.112 -2.743
C -1.305 0.621 -1.552
H -1.510 1.028 0.924
H 2.340 -3.717 -2.069
H -2.652 0.597 -3.217
N -0.545 1.136 1.184
C -0.208 0.020 -0.925
C 0.654 -2.809 -3.155
C 1.392 -3.221 -1.871
H 1.839 1.711 2.415
C -1.232 -1.012 -3.328
C -0.145 -1.612 -2.708
H -2.082 3.134 4.945
C -0.316 1.762 2.410
H 2.480 -1.398 -1.336
H -1.627 -1.408 -4.254
N -0.026 3.062 4.888
H -2.431 2.004 2.782
H 0.034 -3.603 -3.568
C 0.376 0.566 0.336
H 1.362 -2.507 -3.932
C 0.949 2.012 2.939
H -1.749 1.514 -1.133
O 1.565 0.497 0.583
C -1.427 2.174 3.149
H 0.765 -3.912 -1.306
H 1.996 2.868 4.593
C 1.557 -1.919 -1.070
H 1.588 -2.072 0.006
C 0.375 -1.099 -1.518
C 1.022 2.661 4.167
C -1.229 2.810 4.363

**O=C(Nc1ccncc1)c1ncccn1, C10H8N4O**

Rotational constants (GHz): 2.116, 0.285, 0.251

23
O=C(Nc1ccncc1)c1ncccn1
H -1.038 4.768 0.772
C -0.992 -0.247 -0.071
C 0.615 -3.490 -0.568
H -2.625 -4.351 -0.800
N 0.198 0.406 0.069
C 0.406 1.764 0.304
H 1.632 -3.857 -0.601
C 1.957 3.554 0.654
N 0.992 4.471 0.782
H -0.338 -5.395 -0.905
N -1.907 -2.455 -0.465
H 2.973 3.915 0.746
C -1.728 -3.758 -0.677
N 0.458 -2.183 -0.356
H 2.552 1.521 0.324
C 1.723 2.211 0.418
H -1.650 2.409 0.353
C -0.468 -4.338 -0.737
H 1.010 -0.188 -0.011
C -0.260 4.023 0.668
O -2.091 0.256 -0.015
C -0.800 -1.735 -0.315
C -0.617 2.701 0.432

**O=C(Nc1ccncc1C(=O)O)c1csnn1, C9H6N4O3S**

Rotational constants (GHz): 0.903, 0.235, 0.186

23
O=C(Nc1ccncc1C(=O)O)c1csnn1
C -0.009 -1.799 0.139
N -0.000 -1.734 2.629
C 0.013 2.729 -1.669
C 0.001 1.038 -3.167
C -0.024 -3.814 1.663
C -0.010 -2.457 1.473
N 0.009 2.356 -2.944
H 0.018 3.792 -1.477
O -0.019 -2.465 -0.878
C -0.001 0.064 -2.181
O 0.015 1.720 1.804
H -0.008 -0.980 -2.438
N -0.006 -2.448 3.695
C 0.004 0.462 -0.842
O 0.019 3.728 0.838
N 0.003 -0.434 0.215
H -0.003 0.735 -4.206
S -0.024 -4.094 3.318
H 0.008 -0.019 1.145
H 0.022 3.958 1.775
C 0.010 1.850 -0.583
C 0.015 2.386 0.790
H -0.034 -4.574 0.901